Reaction enthalpies from bond strengths, calculated (gas phase, 298.15 K, bond dissociation enthalpies in kJ/mol, ±1.8 kJ/mol)

O=C=CCS + chlorine (ClCl) → SCCl + O=C=CCl
Broken: C-C in O=C=CCS 357.0, Cl-Cl in chlorine (ClCl) 242.0
Formed: C-Cl in SCCl 318.0, C-Cl in O=C=CCl 328.3
ΔH = 599.0 - 646.3 = -47.3 kJ/mol

C#CCC(=N)Br + hydrogen ([H][H]) → C#CCC=N + hydrogen bromide (Br)
Broken: C-Br in C#CCC(=N)Br 300.6, H-H in hydrogen ([H][H]) 435.4
Formed: C-H in C#CCC=N 410.2, Br-H in hydrogen bromide (Br) 364.7
ΔH = 736.0 - 774.9 = -38.9 kJ/mol

C#CCC(=N)CC + hydrogen fluoride (F) → fluoromethylacetylene (C#CCF) + CCC=N
Broken: C-C in C#CCC(=N)CC 317.6, F-H in hydrogen fluoride (F) 570.3
Formed: C-F in fluoromethylacetylene (C#CCF) 407.9, C-H in CCC=N 397.2
ΔH = 887.9 - 805.1 = 82.8 kJ/mol